Acidities (computed, gas phase, 298.15 K, from a machine-learned potential, ±2 kJ/mol)

**Cc1cccc(CCO)c1**

ion formed	atom	deprotonation enthalpy (kJ/mol)
Cc1cccc(CC[O-])c1	O	1557.9

**Cc1cccc(CN)c1**

ion formed	atom	deprotonation enthalpy (kJ/mol)
Cc1cccc(C[NH-])c1	N	1633.2